Calculated reaction enthalpies from bond strengths (isolated molecules, 298.15 K, bond dissociation enthalpies in kcal/mol, from a machine-learned potential, ±0.6 kcal/mol):

CC(=O)OC1CCC(OC(C)=O)CC1 + ClCl (chlorine) -> CC(=O)OCl + CC(=O)OC1CCC(Cl)CC1: ΔH 15.6 kcal/mol
  broken: O-C in CC(=O)OC1CCC(OC(C)=O)CC1 90.8, Cl-Cl in ClCl (chlorine) 57.8
  formed: O-Cl in CC(=O)OCl 47.0, C-Cl in CC(=O)OC1CCC(Cl)CC1 86.0

NC(=O)C1CCCC1O + Cl (hydrogen chloride) -> NC(=O)Cl + OC1CCCC1 (hydroxycyclopentane): ΔH 8.8 kcal/mol
  broken: C-C in NC(=O)C1CCCC1O 87.2, Cl-H in Cl (hydrogen chloride) 103.0
  formed: C-Cl in NC(=O)Cl 84.4, C-H in OC1CCCC1 (hydroxycyclopentane) 97.0